## Computed binding of pairs of molecules (gas phase, best geometry found, against the relaxed molecules far apart, from a machine-learned potential, ±0.1 kcal/mol)

pair: energy gained on contact (kcal/mol); closest contact
acetaldehyde (CC=O) with acetone (CC(C)=O): 5.6; H···O 2.62 Å
CN(C)/C=C/Cl with pyrrole (c1cc[nH]c1): 6.3; Cl···H 2.60 Å
cyanide ([C-]#N) with dimethyl disulfide (CSSC): 13.1; N···H 2.24 Å